Bonds broken and formed, calculated (isolated molecules, 298.15 K, bond dissociation enthalpies in kJ/mol, ±2 kJ/mol):

C1=CC(C2CC2)CCC1 + Cl (hydrogen chloride) → ClC1CC=CC(C2CC2)C1 + [H][H] (hydrogen): ΔH 50.2 kJ/mol
  broken: C-H in C1=CC(C2CC2)CCC1 412.9, Cl-H in Cl (hydrogen chloride) 431.1
  formed: C-Cl in ClC1CC=CC(C2CC2)C1 358.4, H-H in [H][H] (hydrogen) 435.4

C=Cc1ccc(S)[nH]1 + [H][H] (hydrogen) → C=Cc1ccc[nH]1 + S (hydrogen sulfide): ΔH -46.1 kJ/mol
  broken: C-S in C=Cc1ccc(S)[nH]1 399.5, H-H in [H][H] (hydrogen) 435.4
  formed: C-H in C=Cc1ccc[nH]1 500.5, S-H in S (hydrogen sulfide) 380.5

O=C1CCCCC1S + ClCl (chlorine) → O=C1CCCC(Cl)C1S + Cl (hydrogen chloride): ΔH -124.5 kJ/mol
  broken: C-H in O=C1CCCCC1S 409.4, Cl-Cl in ClCl (chlorine) 242.0
  formed: C-Cl in O=C1CCCC(Cl)C1S 344.8, H-Cl in Cl (hydrogen chloride) 431.1